## Conformers, computed (gas phase, atoms numbered as in the SMILES, hydrogens last, ±0.1 kcal/mol)

### CN[C@H]1NC[C@H](N(C)C)C[C@]1(C)C#N

| conformer | shape | ΔE (kcal/mol) |
| --- | --- | --- |
| 1 | C1-N2-C3-N4 175°; C5-C6-N7-C8 58°; N2 on C3 equatorial; N7 on C6 equatorial; C12 on C11 axial; C13 on C11 equatorial | 0.00 |
| 2 | C1-N2-C3-N4 77°; C5-C6-N7-C8 160°; N2 on C3 equatorial; N7 on C6 equatorial; C12 on C11 axial; C13 on C11 equatorial | 0.23 |
| 3 | C1-N2-C3-N4 76°; C5-C6-N7-C8 -53°; N2 on C3 equatorial; N7 on C6 equatorial; C12 on C11 axial; C13 on C11 equatorial | 0.53 |

### CN[C@H]1NC[C@H](N(C)C)C[C@@]1(C)C#N

| conformer | shape | ΔE (kcal/mol) |
| --- | --- | --- |
| 1 | C1-N2-C3-N4 62°; C5-C6-N7-C8 179°; N2 on C3 equatorial; N7 on C6 equatorial; C12 on C11 equatorial; C13 on C11 axial | 0.00 |
| 2 | C1-N2-C3-N4 62°; C5-C6-N7-C8 -72°; N2 on C3 equatorial; N7 on C6 equatorial; C12 on C11 equatorial; C13 on C11 axial | 0.23 |
| 3 | C1-N2-C3-N4 62°; C5-C6-N7-C8 75°; N2 on C3 equatorial; N7 on C6 equatorial; C12 on C11 equatorial; C13 on C11 axial | 0.62 |
| 4 | C1-N2-C3-N4 70°; C5-C6-N7-C8 60°; N2 on C3 equatorial; N7 on C6 equatorial; C12 on C11 equatorial; C13 on C11 axial | 0.70 |
| 5 | C1-N2-C3-N4 70°; C5-C6-N7-C8 160°; N2 on C3 equatorial; N7 on C6 equatorial; C12 on C11 equatorial; C13 on C11 axial | 0.96 |

### CN[C@H]1NC[C@@H](N(C)C)C[C@]1(C)C#N

| conformer | shape | ΔE (kcal/mol) |
| --- | --- | --- |
| 1 | C1-N2-C3-N4 162°; C5-C6-N7-C8 -56° | 0.00 |
| 2 | C1-N2-C3-N4 69°; C5-C6-N7-C8 -57° | 0.04 |
| 3 | C1-N2-C3-N4 -46°; C5-C6-N7-C8 75°; N2 on C3 axial; N7 on C6 equatorial; C12 on C11 equatorial; C13 on C11 axial | 0.97 |
| 4 | C1-N2-C3-N4 65°; C5-C6-N7-C8 -157° | 1.00 |
| 5 | C1-N2-C3-N4 -47°; C5-C6-N7-C8 -74°; N2 on C3 axial; N7 on C6 equatorial; C12 on C11 equatorial; C13 on C11 axial | 1.43 |